# Calculated conformers (gas phase, atoms numbered as in the SMILES, hydrogens last, ±0.004 eV)

## CP(C)[C@@H]1C[C@@H](OCC2CC2)C[C@@H]1O

conformer,shape,energy above the lowest (eV)
1,C1-P2-C4-C5 -59°; C5-C6-O7-C8 -81°; C6-O7-C8-C9 175°; O7-C8-C9-C10 150°; C12-C13-O14-H35 -158°,0.000
2,C1-P2-C4-C5 -60°; C5-C6-O7-C8 -172°; C6-O7-C8-C9 178°; O7-C8-C9-C10 -81°; C12-C13-O14-H35 -157°,0.001
3,C1-P2-C4-C5 -59°; C5-C6-O7-C8 -79°; C6-O7-C8-C9 -179°; O7-C8-C9-C10 36°; C12-C13-O14-H35 -158°,0.011
4,C1-P2-C4-C5 -60°; C5-C6-O7-C8 -172°; C6-O7-C8-C9 178°; O7-C8-C9-C10 -35°; C12-C13-O14-H35 -157°,0.015
5,C1-P2-C4-C5 -61°; C5-C6-O7-C8 -157°; C6-O7-C8-C9 -71°; O7-C8-C9-C10 -75°; C12-C13-O14-H35 -157°,0.045

## CP(C)[C@@H]1C[C@H](OCC2CC2)C[C@@H]1O

conformer,shape,energy above the lowest (eV)
1,C1-P2-C4-C5 -178°; C5-C6-O7-C8 167°; C6-O7-C8-C9 177°; O7-C8-C9-C10 150°; C12-C13-O14-H35 -53°; hydrogen bond O14-H···O7 2.04 Å,0.000
2,C1-P2-C4-C5 -54°; C5-C6-O7-C8 167°; C6-O7-C8-C9 178°; O7-C8-C9-C10 150°; C12-C13-O14-H35 -44°; hydrogen bond O14-H···O7 1.99 Å,0.045
3,C1-P2-C4-C5 66°; C5-C6-O7-C8 79°; C6-O7-C8-C9 -172°; O7-C8-C9-C10 -80°; C12-C13-O14-H35 -42°; hydrogen bond O14-H···O7 1.96 Å,0.062
4,C1-P2-C4-C5 64°; C5-C6-O7-C8 165°; C6-O7-C8-C9 173°; O7-C8-C9-C10 149°; C12-C13-O14-H35 -44°; hydrogen bond O14-H···O7 1.98 Å,0.073
5,C1-P2-C4-C5 66°; C5-C6-O7-C8 172°; C6-O7-C8-C9 -170°; O7-C8-C9-C10 40°; C12-C13-O14-H35 -48°; hydrogen bond O14-H···O7 2.00 Å,0.087

## CP(C)[C@@H]1C[C@H](OCC2CC2)C[C@H]1O

conformer,shape,energy above the lowest (eV)
1,C1-P2-C4-C5 46°; C5-C6-O7-C8 165°; C6-O7-C8-C9 174°; O7-C8-C9-C10 -41°; C12-C13-O14-H35 179°,0.000
2,C1-P2-C4-C5 -75°; C5-C6-O7-C8 74°; C6-O7-C8-C9 179°; O7-C8-C9-C10 80°; C12-C13-O14-H35 57°,0.019
3,C1-P2-C4-C5 -73°; C5-C6-O7-C8 79°; C6-O7-C8-C9 -174°; O7-C8-C9-C10 -152°; C12-C13-O14-H35 -70°,0.026
4,C1-P2-C4-C5 170°; C5-C6-O7-C8 171°; C6-O7-C8-C9 -179°; O7-C8-C9-C10 -151°; C12-C13-O14-H35 -175°,0.028
5,C1-P2-C4-C5 171°; C5-C6-O7-C8 79°; C6-O7-C8-C9 173°; O7-C8-C9-C10 34°; C12-C13-O14-H35 -70°,0.045

## CC(=O)Nc1ccc(C(N)=O)c(C(F)(F)F)c1

conformer,shape,energy above the lowest (eV)
1,C1-C2-N4-C5 -177°; C2-N4-C5-C6 176°; C7-C8-C9-N10 -133°; C8-C9-N10-H24 -175°; C8-C12-C13-F14 164°,0.000
2,C1-C2-N4-C5 -176°; C2-N4-C5-C6 -6°; C7-C8-C9-N10 49°; C8-C9-N10-H24 174°; C8-C12-C13-F14 41°,0.031
3,C1-C2-N4-C5 177°; C2-N4-C5-C6 -178°; C7-C8-C9-N10 54°; C8-C9-N10-H24 174°; C8-C12-C13-F14 39°,0.071
4,C1-C2-N4-C5 -2°; C2-N4-C5-C6 -140°; C7-C8-C9-N10 131°; C8-C9-N10-H24 9°; C8-C12-C13-F14 -162°,0.133
5,C1-C2-N4-C5 3°; C2-N4-C5-C6 -45°; C7-C8-C9-N10 132°; C8-C9-N10-H24 176°; C8-C12-C13-F14 -164°,0.142

## O=C(Cc1ccc(Cl)cc1)OO[N+](=O)[O-]

conformer,shape,energy above the lowest (eV)
1,O1-C2-C3-C4 -87°; C2-C3-C4-C5 73°; O1-C2-O11-O12 -1°; C2-O11-O12-N13 80°; O11-O12-N13-O14 -1°,0.000
2,O1-C2-C3-C4 -87°; C2-C3-C4-C5 81°; O1-C2-O11-O12 6°; C2-O11-O12-N13 -82°; O11-O12-N13-O14 0°,0.010
3,O1-C2-C3-C4 40°; C2-C3-C4-C5 -69°; O1-C2-O11-O12 -2°; C2-O11-O12-N13 81°; O11-O12-N13-O14 179°,0.016
4,O1-C2-C3-C4 4°; C2-C3-C4-C5 93°; O1-C2-O11-O12 -3°; C2-O11-O12-N13 81°; O11-O12-N13-O14 179°,0.025

## OCc1ccccc1OC(F)(F)F

conformer,shape,energy above the lowest (eV)
1,H14-O1-C2-C3 -66°; O1-C2-C3-C4 -73°; C7-C8-O9-C10 84°; C8-O9-C10-F11 178°,0.000
2,H14-O1-C2-C3 -176°; O1-C2-C3-C4 5°; C7-C8-O9-C10 78°; C8-O9-C10-F11 56°,0.014
3,H14-O1-C2-C3 -72°; O1-C2-C3-C4 -9°; C7-C8-O9-C10 15°; C8-O9-C10-F11 54°,0.035
4,H14-O1-C2-C3 174°; O1-C2-C3-C4 80°; C7-C8-O9-C10 80°; C8-O9-C10-F11 56°,0.081